Bond lengths and angles, computed (isolated molecules, atoms numbered as in the SMILES, hydrogens last)

**C#C[C@]1(N(C)CO[Si](C)(C)C)O[C@@H](C(=O)OC)N[C@](Cl)(SC)[C@H]1N**

| bond | length (Å) |
| --- | --- |
| C1#C2 | 1.206 |
| C2-C3 | 1.483 |
| C3-N4 | 1.445 |
| N4-C5 | 1.458 |
| N4-C6 | 1.458 |
| C6-O7 | 1.404 |
| O7-Si8 | 1.657 |
| Si8-C9 | 1.862 |
| Si8-C10 | 1.866 |
| Si8-C11 | 1.856 |
| C3-O12 | 1.431 |
| O12-C13 | 1.398 |
| C13-C14 | 1.517 |
| C14=O15 | 1.205 |
| C14-O16 | 1.325 |
| O16-C17 | 1.436 |
| C13-N18 | 1.445 |
| N18-C19 | 1.431 |
| C19-Cl20 | 1.808 |
| C19-S21 | 1.831 |
| S21-C22 | 1.799 |
| C19-C23 | 1.566 |
| C23-N24 | 1.444 |
| C23-C3 | 1.561 |

| angle | value (degrees) |
| --- | --- |
| C1-C2-C3 | 170.6 |
| C2-C3-N4 | 109.9 |
| C2-C3-O12 | 110.3 |
| C2-C3-C23 | 112.6 |
| N4-C3-O12 | 104.1 |
| N4-C3-C23 | 110.9 |
| O12-C3-C23 | 108.8 |
| C3-N4-C5 | 114.9 |
| C3-N4-C6 | 113.1 |
| C5-N4-C6 | 110.7 |
| N4-C6-O7 | 110.0 |
| C6-O7-Si8 | 122.6 |
| O7-Si8-C9 | 112.4 |
| O7-Si8-C10 | 109.1 |

**COc1ccc(C/C(O)=C/CC(=O)O)cc1**

| bond | length (Å) |
| --- | --- |
| C1-O2 | 1.413 |
| O2-C3 | 1.360 |
| C3:C4 | 1.396 |
| C4:C5 | 1.384 |
| C5:C6 | 1.397 |
| C6-C7 | 1.500 |
| C7-C8 | 1.501 |
| C8-O9 | 1.363 |
| C8=C10 | 1.338 |
| C10-C11 | 1.508 |
| C11-C12 | 1.504 |
| C12=O13 | 1.198 |
| C12-O14 | 1.364 |
| C6:C15 | 1.388 |
| C15:C16 | 1.395 |
| C16:C3 | 1.391 |

| angle | value (degrees) |
| --- | --- |
| C1-O2-C3 | 116.8 |
| O2-C3-C4 | 115.8 |
| O2-C3-C16 | 124.5 |
| C4-C3-C16 | 119.7 |
| C3-C4-C5 | 120.0 |
| C4-C5-C6 | 121.3 |
| C5-C6-C7 | 120.9 |
| C5-C6-C15 | 118.0 |
| C7-C6-C15 | 121.1 |
| C6-C7-C8 | 114.9 |
| C7-C8-O9 | 110.4 |
| C7-C8-C10 | 125.3 |
| O9-C8-C10 | 124.3 |
| C8-C10-C11 | 124.1 |

**COc1ccc(C/C(O)=C\CC(=O)O)cc1**

| bond | length (Å) |
| --- | --- |
| C1-O2 | 1.414 |
| O2-C3 | 1.359 |
| C3:C4 | 1.394 |
| C4:C5 | 1.392 |
| C5:C6 | 1.393 |
| C6-C7 | 1.511 |
| C7-C8 | 1.503 |
| C8-O9 | 1.367 |
| C8=C10 | 1.334 |
| C10-C11 | 1.496 |
| C11-C12 | 1.511 |
| C12=O13 | 1.203 |
| C12-O14 | 1.350 |
| C6:C15 | 1.396 |
| C15:C16 | 1.387 |
| C16:C3 | 1.394 |

| angle | value (degrees) |
| --- | --- |
| C1-O2-C3 | 117.0 |
| O2-C3-C4 | 124.4 |
| O2-C3-C16 | 115.8 |
| C4-C3-C16 | 119.8 |
| C3-C4-C5 | 119.7 |
| C4-C5-C6 | 121.1 |
| C5-C6-C7 | 120.4 |
| C5-C6-C15 | 118.4 |
| C7-C6-C15 | 121.2 |
| C6-C7-C8 | 111.5 |
| C7-C8-O9 | 115.1 |
| C7-C8-C10 | 126.3 |
| O9-C8-C10 | 118.6 |
| C8-C10-C11 | 124.8 |